# Electron affinities of radicals (calculated, gas phase, 298.15 K, from a machine-learned potential, ±0.02 eV)

| radical | anion | electron affinity (eV) |
| --- | --- | --- |
| [O]Cc1cocc1Cl | [O-]Cc1cocc1Cl | 2.257 |
| C=CC1C[N]COC1 | C=CC1C[N-]COC1 | 1.358 |